**Enthalpies of isomers, calculated (isolated molecules, 298.15 K)**

C3HN3O2 (±1.5 kJ/mol)

isomer: ΔH relative to the lowest isomer listed (kJ/mol)
N#COc1nnco1: 0
C#COc1nnon1: 297

C10H7F2N3O2 (±3 kJ/mol)

O=C(OC(F)(F)c1ccccc1)n1cncn1: 0
O=[N+]([O-])c1ccc(-c2cc(C(F)F)n[nH]2)cc1: 283

C12H15F5O3 (±1.3 kJ/mol)

O=C(CC(F)(F)F)[C@@H]1CCC[C@]2(C(F)F)OCC[C@@H]2O1: 0
O=C(CC(F)(F)F)[C@@H]1CCC[C@@]2(C(F)F)OCC[C@H]2O1: 14
O=C(CC(F)(F)F)[C@@H]1CCC[C@]2(C(F)F)OCC[C@H]2O1: 22
O=C(CC(F)(F)F)[C@@H]1CCC[C@@]2(C(F)F)OCC[C@@H]2O1: 24

C13H17FO (±3 kJ/mol)

OC[C@H]1CC[C@H](c2ccc(F)cc2)CC1: 0
COc1ccc([C@H]2CC[C@H](F)CC2)cc1: 18
OCC[C@@H]1CC[C@H](c2ccc(F)cc2)C1: 26
CO[C@H]1CC[C@@H](c2ccc(F)cc2)CC1: 46
COC[C@@H]1CC[C@H](c2ccc(F)cc2)C1: 61

C7H10N2O (±1.9 kJ/mol)

NCc1ccc(CO)nc1: 0
CN(C)c1ccc(O)nc1: 6
NCc1cc(CO)ccn1: 7
COc1ccc(CN)cn1: 10
CN(C)c1ccc(O)cn1: 17
COc1ccc(CN)nc1: 38

C11H11BrN6O2S (±4 kJ/mol)

CCn1cc2ccnc(S(=O)(=O)Nc3cn[nH]c3Br)c2n1: 0
CSC#C[C@@H]1OCN(C(N)=O)[C@]1(Br)/C=N/c1cncnn1: 142

C7H12O2 (±0.8 kJ/mol)

CC(=O)[C@@H]1CO[C@@H](C)C1: 0
CC(=O)[C@@H]1CO[C@H](C)C1: 2

C6H10N2O2S (±0.9 kJ/mol)

CN(/C=C/S(C)(=O)=O)CC#N: 0
CN(/C=C\S(C)(=O)=O)CC#N: 27